# Enthalpies of isomers, computed (gas phase, 298.15 K)

## C10H13NO2Si (±0.2 kcal/mol)

isomer,relative enthalpy (kcal/mol)
Nc1ccc([C@@H]2C(=O)OC[C@H]2[SiH3])cc1,0.0
Nc1ccc([C@@H]2C(=O)OC[C@@H]2[SiH3])cc1,0.6

## C10H17NO3 (±0.6 kcal/mol)

isomer,relative enthalpy (kcal/mol)
CC(=O)N[C@@H]1C[C@H](C(C)(C)C)OC1=O,0.0
CC(=O)N[C@@H]1C[C@H](C(C)(C)C)C(=O)O1,0.3
CC(=O)O[C@@H]1CC(=O)N(C(C)(C)C)C1,4.1
COC(=O)N1C[C@@H](C(C)(C)C)CC1=O,5.7
CC(=O)ON1C[C@@H](C(C)(C)C)CC1=O,40.6

## C9H9NO4 (±0.6 kcal/mol)

isomer,relative enthalpy (kcal/mol)
O=C(CO)Nc1cccc(C(=O)O)c1,0.0
CC(=O)Oc1ccnc(OC(C)=O)c1,12.4
NC(=O)[C@@H](O)/C=C\C(=O)c1ccco1,36.3
O=C(C[N+](=O)[O-])OCc1ccccc1,82.9
CC(=O)COc1cccc([N+](=O)[O-])c1,94.6

## C14H15N (±0.7 kcal/mol)

isomer,relative enthalpy (kcal/mol)
C[C@@H](c1ccccc1)c1ccc(N)cc1,0.0
NCCc1cccc(-c2ccccc2)c1,2.2
N[C@@H](Cc1ccccc1)c1ccccc1,3.1
Cc1ccc(CCc2ccncc2)cc1,3.5
c1ccc(CCCc2ccncc2)cc1,5.8
NCC(c1ccccc1)c1ccccc1,6.2
CC[C@@H](c1ccccc1)c1ccncc1,6.2
c1ccc(CNCc2ccccc2)cc1,12.0